Computed positions (Å), relaxed molecules. Atoms in no particular order

atom x y z
N1 -0.158 -1.856 2.420
C2 -0.249 -1.746 1.274
H3 1.882 1.061 1.222
C4 0.745 1.257 -0.540
C5 -0.603 0.963 0.041
H6 -1.281 -0.263 -1.604
H7 0.627 -1.478 -0.588
H8 -0.834 -2.463 -0.591
H9 -1.285 1.786 -0.181
C10 -0.377 -1.567 -0.174
C11 1.880 1.263 0.158
C12 -1.207 -0.327 -0.517
H13 -0.527 0.890 1.127
H14 2.829 1.475 -0.312
H15 0.779 1.459 -1.606
H16 -2.218 -0.453 -0.130

Bonds of each atom but hydrogen, with their lengths:
N1: C2 1.155
C2: N1 1.155, C10 1.465
C4: C5 1.497, C11 1.332, H15 1.086
C5: C4 1.497, H9 1.092, C12 1.530, H13 1.091
C10: C2 1.465, H7 1.090, H8 1.089, C12 1.531
C11: H3 1.083, C4 1.332, H14 1.080
C12: C5 1.530, H6 1.091, C10 1.531, H16 1.090

Double bond: C4=C11
Triple bond: N1#C2

SMILES: C=CCCCC#N

Atoms in the order of the SMILES: C11, C4, C5, C12, C10, C2, N1


atom x y z
H1 -0.749 0.797 -3.337
H2 1.163 1.456 -1.331
H3 -2.549 2.392 -0.466
H4 -1.475 1.781 0.798
C5 0.874 -2.434 1.084
H6 0.174 -3.261 1.192
C7 0.933 -0.204 -0.112
Si8 1.665 -2.112 2.763
C9 -1.118 1.550 -2.640
C10 -0.993 1.078 -1.194
C11 -1.516 2.143 -0.227
H12 1.664 -2.713 0.385
H13 -2.158 1.759 -2.885
H14 2.008 -0.295 -0.007
C15 0.441 0.780 -0.878
O16 -1.070 -1.097 0.808
C17 0.123 -1.226 0.593
H18 -1.582 0.176 -1.048
H19 -0.922 3.056 -0.300
H20 2.389 -3.322 3.196
H21 2.620 -0.992 2.658
H22 0.623 -1.775 3.748
H23 -0.545 2.466 -2.797

Bonds of each atom but hydrogen, with their lengths:
C5: H6 1.089, Si8 1.884, H12 1.091, C17 1.505
C7: H14 1.084, C15 1.341, C17 1.482
Si8: C5 1.884, H20 1.475, H21 1.476, H22 1.473
C9: H1 1.090, C10 1.526, H13 1.089, H23 1.092
C10: C9 1.526, C11 1.531, C15 1.498, H18 1.087
C11: H3 1.089, H4 1.088, C10 1.531, H19 1.092
C15: H2 1.088, C7 1.341, C10 1.498
O16: C17 1.219
C17: C5 1.505, C7 1.482, O16 1.219

Double bonds: C7=C15, O16=C17

SMILES: CC(C)/C=C\C(=O)C[SiH3]

Atoms in the order of the SMILES: C9, C10, C11, C15, C7, C17, O16, C5, Si8


atom x y z
O1 0.377 2.967 2.313
C2 -1.227 -0.740 0.066
H3 1.684 0.897 0.621
F4 1.735 -3.118 -2.410
C5 -0.730 0.966 1.833
H6 -0.538 2.744 0.526
C7 -0.862 -1.485 -1.052
C8 1.344 -0.507 -0.964
C9 0.854 -2.168 -2.753
O10 0.288 2.123 3.469
H11 -1.654 2.949 1.918
C12 -0.729 2.495 1.566
H13 2.343 -0.424 -1.370
O14 0.258 0.818 2.855
C15 0.420 -1.363 -1.563
F16 1.454 -1.401 -3.673
H17 -2.224 -0.837 0.474
C18 -0.318 0.124 0.662
C19 0.975 0.235 0.144
F20 -0.172 -2.779 -3.352
H21 -1.706 0.656 2.209
H22 -1.571 -2.153 -1.519

Bonds of each atom but hydrogen, with their lengths:
O1: O10 1.434, C12 1.416
C2: C7 1.392, H17 1.082, C18 1.389
F4: C9 1.340
C5: C12 1.552, O14 1.429, C18 1.500, H21 1.091
C7: C2 1.392, C15 1.385, H22 1.080
C8: H13 1.082, C15 1.395, C19 1.384
C9: F4 1.340, C15 1.501, F16 1.340, F20 1.336
O10: O1 1.434, O14 1.443
C12: O1 1.416, C5 1.552, H6 1.086, H11 1.089
O14: C5 1.429, O10 1.443
C15: C7 1.385, C8 1.395, C9 1.501
F16: C9 1.340
C18: C2 1.389, C5 1.500, C19 1.397
C19: H3 1.081, C8 1.384, C18 1.397
F20: C9 1.336

Aromatic bonds: C2:C7, C2:C18, C7:C15, C8:C15, C8:C19, C18:C19

SMILES: FC(F)(F)c1ccc([C@@H]2COOO2)cc1

Atoms in the order of the SMILES: F16, C9, F20, F4, C15, C7, C2, C18, C5, C12, O1, O10, O14, C19, C8


atom x y z
H1 -1.198 -1.706 -2.456
C2 2.040 2.468 -0.978
S3 -2.143 -0.300 1.894
H4 -2.650 -2.156 3.137
C5 1.606 0.054 0.320
H6 -1.561 0.915 -0.122
C7 -2.336 -2.037 2.101
H8 2.212 3.405 -1.489
C9 2.297 2.360 0.386
H10 2.262 1.060 2.094
C11 1.560 1.372 -1.684
C12 2.079 1.151 1.033
N13 -1.308 -1.147 -0.470
C14 -0.798 -0.922 -1.816
C15 -1.605 -0.127 0.208
C16 1.337 0.152 -1.045
H17 2.663 3.213 0.939
O18 -3.427 0.329 1.983
O19 -1.067 0.151 2.728
C20 0.734 -1.000 -1.798
H21 1.359 1.463 -2.745
H22 1.429 -0.883 0.832
H23 -1.387 -2.528 1.921
H24 1.081 -0.997 -2.832
H25 1.032 -1.948 -1.350
H26 -3.100 -2.395 1.420
H27 -1.110 0.051 -2.207

Bonds of each atom but hydrogen, with their lengths:
C2: H8 1.081, C9 1.392, C11 1.389
S3: C7 1.760, C15 1.778, O18 1.433, O19 1.434
C5: C12 1.391, C16 1.395, H22 1.082
C7: S3 1.760, H4 1.089, H23 1.084, H26 1.084
C9: C2 1.392, C12 1.388, H17 1.080
C11: C2 1.389, C16 1.395, H21 1.084
C12: C5 1.391, C9 1.388, H10 1.081
N13: C14 1.457, C15 1.260
C14: H1 1.088, N13 1.457, C20 1.534, H27 1.094
C15: S3 1.778, H6 1.094, N13 1.260
C16: C5 1.395, C11 1.395, C20 1.503
O18: S3 1.433
O19: S3 1.434
C20: C14 1.534, C16 1.503, H24 1.091, H25 1.090

Double bonds: S3=O18, S3=O19, N13=C15
Aromatic bonds: C2:C9, C2:C11, C5:C12, C5:C16, C9:C12, C11:C16

SMILES: CS(=O)(=O)/C=N/CCc1ccccc1

Atoms in the order of the SMILES: C7, S3, O19, O18, C15, N13, C14, C20, C16, C5, C12, C9, C2, C11


atom x y z
C1 0.442 -1.439 -1.417
C2 0.195 -2.724 -0.933
H3 -0.051 3.803 1.736
C4 -0.627 1.270 0.801
C5 1.506 -2.494 -3.291
N6 -1.031 1.932 1.948
N7 -0.203 0.939 -1.251
H8 -0.145 -0.831 1.447
C9 1.119 -1.335 -2.631
N10 1.276 -3.725 -2.833
C11 0.631 -3.817 -1.667
H12 1.375 -0.372 -3.051
C13 -0.448 1.443 3.180
H14 -1.517 3.780 2.745
H15 -0.340 -2.869 -0.005
C16 -1.056 3.379 1.845
N17 -0.597 1.892 -0.378
H18 0.446 -4.820 -1.305
C19 -0.248 -0.091 0.676
H20 -0.201 1.152 -2.230
C21 0.008 -0.263 -0.670
H22 0.631 1.629 3.239
H23 -0.622 0.373 3.280
H24 2.036 -2.428 -4.233
H25 -1.643 3.672 0.980
H26 -0.935 1.939 4.017

Bonds of each atom but hydrogen, with their lengths:
C1: C2 1.395, C9 1.394, C21 1.459
C2: C1 1.395, C11 1.387, H15 1.081
C4: N6 1.385, N17 1.333, C19 1.418
C5: C9 1.389, N10 1.333, H24 1.083
N6: C4 1.385, C13 1.448, C16 1.451
N7: N17 1.351, H20 1.002, C21 1.352
C9: C1 1.394, C5 1.389, H12 1.081
N10: C5 1.333, C11 1.336
C11: C2 1.387, N10 1.336, H18 1.082
C13: N6 1.448, H22 1.097, H23 1.089, H26 1.088
C16: H3 1.096, N6 1.451, H14 1.088, H25 1.086
N17: C4 1.333, N7 1.351
C19: C4 1.418, H8 1.074, C21 1.381
C21: C1 1.459, N7 1.352, C19 1.381

Aromatic bonds: C1:C2, C1:C9, C2:C11, C4:N17, C4:C19, C5:C9, C5:N10, N7:N17, N7:C21, N10:C11, C19:C21

SMILES: CN(C)c1cc(-c2ccncc2)[nH]n1

Atoms in the order of the SMILES: C13, N6, C16, C4, C19, C21, C1, C9, C5, N10, C11, C2, N7, N17


atom x y z
C1 -0.862 -0.785 1.010
H2 1.876 0.577 -0.308
C3 0.486 1.402 -1.831
C4 -0.831 0.489 0.210
H5 0.601 -0.190 2.323
H6 0.422 1.436 -2.907
C7 -0.164 0.253 -1.121
H8 -0.588 -2.560 2.230
O9 -0.091 -1.985 2.844
H10 -0.309 1.273 0.761
H11 0.467 2.366 -1.344
C12 1.333 0.323 -1.207
H13 -1.863 0.814 0.069
H14 -0.646 -0.494 -1.735
N15 -0.229 -0.748 2.213
O16 -1.438 -1.804 0.656
H17 1.840 -0.369 -1.862

Bonds of each atom but hydrogen, with their lengths:
C1: C4 1.505, N15 1.360, O16 1.223
C3: H6 1.078, C7 1.499, H11 1.080, C12 1.507
C4: C1 1.505, C7 1.507, H10 1.091, H13 1.091
C7: C3 1.499, C4 1.507, C12 1.501, H14 1.080
O9: H8 0.977, N15 1.395
C12: H2 1.081, C3 1.507, C7 1.501, H17 1.079
N15: C1 1.360, H5 1.006, O9 1.395
O16: C1 1.223

Double bond: C1=O16

SMILES: O=C(CC1CC1)NO

Atoms in the order of the SMILES: O16, C1, C4, C7, C3, C12, N15, O9